## Computed bonds broken and formed (gas phase, 298.15 K, bond dissociation enthalpies in kJ/mol, ±2 kJ/mol)

O=C(Cl)C(=O)c1ccc(C(F)(F)F)cc1 + C -> Cc1ccc(C(F)(F)F)cc1 + O=CC(=O)Cl; broken C-C in O=C(Cl)C(=O)c1ccc(C(F)(F)F)cc1 404.5, C-H in C 438.0; formed C-C in Cc1ccc(C(F)(F)F)cc1 434.9, C-H in O=CC(=O)Cl 373.2; ΔH 842.5 - 808.1 = 34.4 kJ/mol

C#CCOC(=O)CC(=O)O + [H][H] -> O=CCC(=O)O + C#CCO; broken C-O in C#CCOC(=O)CC(=O)O 420.4, H-H in [H][H] 435.4; formed C-H in O=CCC(=O)O 377.2, O-H in C#CCO 444.8; ΔH 855.8 - 822.0 = 33.8 kJ/mol

ClCc1cccs1 + S -> Sc1ccc(CCl)s1 + [H][H]; broken C-H in ClCc1cccs1 492.6, S-H in S 380.5; formed C-S in Sc1ccc(CCl)s1 384.2, H-H in [H][H] 435.4; ΔH 873.1 - 819.6 = 53.5 kJ/mol